Computed reaction energies (gas phase, 298.15 K, ±0.03 eV)

reaction	reaction enthalpy (eV)
NCCC(=O)C=CCF + Br ⇌ NCCC(=O)CC(Br)CF	-0.717
NCCC(=O)C=CCF + [H][H] ⇌ NCCC(O)C=CCF	-0.530
NCCC(=O)C=CCS + C#N ⇌ N#CC(O)(C=CCS)CCN	-0.341
NCCC(=O)C=CCS + [H][H] ⇌ NCCC(O)C=CCS	-0.515
NCCC=CC(=O)CF + CO ⇌ COC(O)(C=CCCN)CF	-0.288
NCCC=CC(=O)CF + [H][H] ⇌ NCCC=CC(O)CF	-0.639